**Enthalpies of isomers of C8H7NO2 (calculated, isolated molecules, 298.15 K, ±0.009 eV)**

isomer: enthalpy above the lowest of these (eV)
C#C/C=C/C=C/C=C/[N+](=O)[O-]: 0.000
C#C/C=C/C=C\C=C\[N+](=O)[O-]: 0.071
C#C/C=C/C=C/C=C\[N+](=O)[O-]: 0.088
C#C/C=C/C=C\C=C/[N+](=O)[O-]: 0.181